Molecules relaxed and distorted: computed positions (Å); atoms in the order of the SMILES, hydrogens last

C=CO[C@H](/C=C/C#N)CC(C)=O

7.10 eV higher:
{"atoms": ["C", "C", "O", "C", "C", "C", "C", "N", "C", "C", "C", "O", "H", "H", "H", "H", "H", "H", "H", "H", "H", "H", "H"],
 "positions": [[1.68, 1.99, -1.66], [1.88, 0.65, -2.01], [0.94, -0.24, -1.32], [0.19, 0.17, -0.47], [0.57, 0.35, 1.02], [1.89, 0.16, 1.15], [2.49, 0.42, 2.5], [2.9, 0.65, 3.57], [-1.0, -0.91, -0.36], [-2.25, -0.52, 0.42], [-3.4, -1.57, 0.59], [-2.41, 0.65, 0.81], [2.56, 2.38, -2.41], [1.3, 2.49, -1.16], [2.34, 0.12, -2.77], [-0.42, 1.07, -0.85], [-0.08, 0.99, 1.58], [2.49, -0.39, 0.61], [-1.33, -1.16, -1.44], [-0.53, -1.79, 0.24], [-3.68, -1.96, -0.51], [-4.24, -0.96, 1.15], [-2.78, -2.38, 1.28]]}

Relaxed:
{"atoms": ["C", "C", "O", "C", "C", "C", "C", "N", "C", "C", "C", "O", "H", "H", "H", "H", "H", "H", "H", "H", "H", "H", "H"],
 "positions": [[1.86, 1.94, -1.77], [1.8, 0.63, -2.0], [1.03, -0.3, -1.38], [0.08, 0.17, -0.44], [0.68, 0.45, 0.9], [1.94, 0.15, 1.22], [2.47, 0.41, 2.52], [2.92, 0.62, 3.57], [-0.98, -0.93, -0.35], [-2.22, -0.5, 0.41], [-3.27, -1.56, 0.61], [-2.35, 0.63, 0.83], [2.52, 2.54, -2.37], [1.29, 2.43, -0.99], [2.4, 0.16, -2.77], [-0.4, 1.08, -0.82], [0.02, 0.91, 1.63], [2.61, -0.3, 0.5], [-1.28, -1.21, -1.36], [-0.56, -1.82, 0.11], [-3.57, -1.98, -0.36], [-4.13, -1.13, 1.11], [-2.86, -2.38, 1.2]]}

O/C=C/C=N/O

1.56 eV higher:
{"atoms": ["O", "C", "C", "C", "N", "O", "H", "H", "H", "H", "H"],
 "positions": [[-1.84, 0.46, -2.16], [-1.19, 0.76, -1.01], [-0.27, -0.18, -0.43], [0.44, 0.04, 0.7], [1.41, -0.86, 1.13], [1.95, -0.37, 2.33], [-1.62, -0.32, -2.66], [-1.43, 1.66, -0.39], [-0.03, -1.01, -1.08], [0.24, 0.99, 1.25], [2.41, -1.01, 2.57]]}

Relaxed:
{"atoms": ["O", "C", "C", "C", "N", "O", "H", "H", "H", "H", "H"],
 "positions": [[-1.87, 0.57, -2.15], [-1.16, 0.68, -1.01], [-0.25, -0.19, -0.55], [0.45, 0.04, 0.69], [1.31, -0.81, 1.1], [1.86, -0.38, 2.32], [-1.62, -0.24, -2.6], [-1.41, 1.58, -0.47], [-0.01, -1.09, -1.11], [0.24, 0.93, 1.27], [2.48, -1.09, 2.52]]}

COC/C=C/C(N)=O

1.02 eV higher:
{"atoms": ["C", "O", "C", "C", "C", "C", "N", "O", "H", "H", "H", "H", "H", "H", "H", "H", "H"],
 "positions": [[1.03, -2.35, -1.73], [0.51, -1.21, -1.08], [0.22, -1.41, 0.22], [-0.28, -0.26, 0.92], [-0.33, 1.02, 0.43], [-0.81, 2.17, 1.14], [-0.81, 3.32, 0.44], [-1.27, 2.02, 2.31], [1.9, -2.84, -1.33], [1.39, -1.99, -2.76], [0.2, -3.05, -1.8], [-0.73, -2.15, 0.18], [1.06, -1.88, 0.81], [-0.61, -0.32, 2.01], [0.02, 1.1, -0.61], [-1.05, 4.21, 0.96], [-0.46, 3.49, -0.43]]}

Relaxed:
{"atoms": ["C", "O", "C", "C", "C", "C", "N", "O", "H", "H", "H", "H", "H", "H", "H", "H", "H"],
 "positions": [[1.01, -2.33, -1.72], [0.59, -1.16, -1.06], [0.15, -1.44, 0.25], [-0.3, -0.2, 0.93], [-0.31, 1.01, 0.38], [-0.79, 2.17, 1.17], [-0.75, 3.36, 0.51], [-1.18, 2.09, 2.32], [1.84, -2.8, -1.2], [1.34, -2.03, -2.72], [0.19, -3.05, -1.81], [-0.68, -2.17, 0.22], [0.96, -1.91, 0.83], [-0.66, -0.31, 1.95], [0.04, 1.16, -0.63], [-1.04, 4.18, 0.99], [-0.4, 3.43, -0.43]]}